Conformers, computed (gas phase, atoms numbered as in the SMILES, hydrogens last, ±0.4 kJ/mol)

**O=C(O)N(CCO)C1CC1**

conformer,shape,relative energy (kJ/mol)
1,O1-C2-O3-H11 2°; O1-C2-N4-C5 12°; C2-N4-C5-C6 -81°; N4-C5-C6-O7 80°; C5-C6-O7-H16 -30°; hydrogen bond O7-H···O1 1.87 Å,0.00
2,O1-C2-O3-H11 -1°; O1-C2-N4-C5 5°; C2-N4-C5-C6 72°; N4-C5-C6-O7 -85°; C5-C6-O7-H16 33°; hydrogen bond O7-H···O1 1.90 Å,1.92
3,O1-C2-O3-H11 1°; O1-C2-N4-C5 7°; C2-N4-C5-C6 73°; N4-C5-C6-O7 61°; C5-C6-O7-H16 -86°,7.17
4,O1-C2-O3-H11 1°; O1-C2-N4-C5 10°; C2-N4-C5-C6 82°; N4-C5-C6-O7 180°; C5-C6-O7-H16 71°,7.60
5,O1-C2-O3-H11 -1°; O1-C2-N4-C5 -169°; C2-N4-C5-C6 75°; N4-C5-C6-O7 64°; C5-C6-O7-H16 -173°,8.28

**CC(C)C[P@@H][N+](=O)[O-]**

conformer,shape,relative energy (kJ/mol)
1,C1-C2-C4-P5 167°; C2-C4-P5-N6 -56°; C4-P5-N6-O7 143°,0.00
2,C1-C2-C4-P5 66°; C2-C4-P5-N6 90°; C4-P5-N6-O7 154°,1.23
3,C1-C2-C4-P5 63°; C2-C4-P5-N6 -78°; C4-P5-N6-O7 142°,1.36
4,C1-C2-C4-P5 -68°; C2-C4-P5-N6 -78°; C4-P5-N6-O7 -43°,3.63
5,C1-C2-C4-P5 62°; C2-C4-P5-N6 -179°; C4-P5-N6-O7 147°,3.72

**CC(=O)O[C@@H]1CCC=C1CCO**

conformer,shape,relative energy (kJ/mol)
1,C1-C2-O4-C5 -178°; C2-O4-C5-C6 -78°; C8-C9-C10-C11 108°; C9-C10-C11-O12 -63°; C10-C11-O12-H26 47°,0.00
2,C1-C2-O4-C5 173°; C2-O4-C5-C6 59°; C8-C9-C10-C11 -52°; C9-C10-C11-O12 -60°; C10-C11-O12-H26 65°; hydrogen bond O12-H···O3 2.20 Å,2.45
3,C1-C2-O4-C5 -180°; C2-O4-C5-C6 -76°; C8-C9-C10-C11 124°; C9-C10-C11-O12 -55°; C10-C11-O12-H26 -56°,4.27
4,C1-C2-O4-C5 -180°; C2-O4-C5-C6 -79°; C8-C9-C10-C11 117°; C9-C10-C11-O12 179°; C10-C11-O12-H26 -179°,4.96
5,C1-C2-O4-C5 -180°; C2-O4-C5-C6 -77°; C8-C9-C10-C11 1°; C9-C10-C11-O12 -180°; C10-C11-O12-H26 -180°,5.82

**CC(C)(C)[C@@H]1Cc2[nH]cc(C(N)=O)c21**

conformer,shape,relative energy (kJ/mol)
1,C1-C2-C5-C6 -66°; C9-C10-C11-N12 171°; C10-C11-N12-H29 -169°,0.00
2,C1-C2-C5-C6 178°; C9-C10-C11-N12 -14°; C10-C11-N12-H29 -26°,4.57
3,C1-C2-C5-C6 -173°; C9-C10-C11-N12 -164°; C10-C11-N12-H29 169°,6.93

**CS[C@@H]1CCN(C(=O)O)C1**

conformer,shape,relative energy (kJ/mol)
1,C1-S2-C3-C4 -178°; C5-N6-C7-O8 176°; N6-C7-O9-H19 -180°,0.00
2,C1-S2-C3-C4 -179°; C5-N6-C7-O8 1°; N6-C7-O9-H19 -180°,0.33
3,C1-S2-C3-C4 -177°; C5-N6-C7-O8 2°; N6-C7-O9-H19 -180°,0.66
4,C1-S2-C3-C4 -72°; C5-N6-C7-O8 -1°; N6-C7-O9-H19 180°,1.02
5,C1-S2-C3-C4 -69°; C5-N6-C7-O8 2°; N6-C7-O9-H19 180°,1.08

**C=C[C@@H]([SiH3])OC/C=C/c1ccc(C#N)cc1**

conformer,shape,relative energy (kJ/mol)
1,C1-C2-C3-Si4 -105°; C2-C3-O5-C6 79°; C3-O5-C6-C7 -167°; O5-C6-C7-C8 5°; C7-C8-C9-C10 15°,0.00
2,C1-C2-C3-Si4 -105°; C2-C3-O5-C6 80°; C3-O5-C6-C7 84°; O5-C6-C7-C8 7°; C7-C8-C9-C10 179°,0.13
3,C1-C2-C3-Si4 108°; C2-C3-O5-C6 72°; C3-O5-C6-C7 82°; O5-C6-C7-C8 8°; C7-C8-C9-C10 170°,1.54
4,C1-C2-C3-Si4 106°; C2-C3-O5-C6 69°; C3-O5-C6-C7 -177°; O5-C6-C7-C8 1°; C7-C8-C9-C10 167°,1.54
5,C1-C2-C3-Si4 -103°; C2-C3-O5-C6 79°; C3-O5-C6-C7 -168°; O5-C6-C7-C8 -123°; C7-C8-C9-C10 10°,2.82